## Deprotonation enthalpy by substituent, computed (gas phase, 298.15 K, ±2 kJ/mol)

substituent,molecule,product,deprotonation enthalpy (kJ/mol)
methoxycarbonyl,COC(=O)COO,COC(=O)CO[O-],1520.5
4-aminophenyl,Nc1ccc(COO)cc1,Nc1ccc(CO[O-])cc1,1537.3
hydroxy,OCOO,[O-]OCO,1501.2
chloromethyl,OOCCCl,[O-]OCCCl,1512.9
fluoromethyl,OOCCF,[O-]OCCF,1524.8

substituent,molecule,product,deprotonation enthalpy (kJ/mol)
acetamido,CC(=O)NC1CC(=O)N(Cl)C1,CC(=O)NC1[CH-]C(=O)N(Cl)C1,1471.9
ethynyl,C#CC1CC(=O)N(Cl)C1,C#CC1[CH-]C(=O)N(Cl)C1,1497.7
cyano,N#CC1CC(=O)N(Cl)C1,N#CC1[CH-]C(=O)N(Cl)C1,1460.0
dimethylamino,CN(C)C1CC(=O)N(Cl)C1,CN(C)C1[CH-]C(=O)N(Cl)C1,1501.2
methoxycarbonyl,COC(=O)C1CC(=O)N(Cl)C1,COC(=O)C1[CH-]C(=O)N(Cl)C1,1500.3

substituent,molecule,product,deprotonation enthalpy (kJ/mol)
ethynyl,C#Cc1cccc(NC(=O)CCC)c1,C#Cc1cccc([N-]C(=O)CCC)c1,1440.1
carbamoyl,CCCC(=O)Nc1cccc(C(N)=O)c1,CCCC(=O)[N-]c1cccc(C(N)=O)c1,1426.9
mercapto,CCCC(=O)Nc1cccc(S)c1,CCCC(=O)[N-]c1cccc(S)c1,1439.7
carboxy,CCCC(=O)Nc1cccc(C(=O)O)c1,CCCC(=O)[N-]c1cccc(C(=O)O)c1,1435.9
cyclopropyl,CCCC(=O)Nc1cccc(C2CC2)c1,CCCC(=O)[N-]c1cccc(C2CC2)c1,1456.4